**Torsional profiles of C=C/C=N/[Si](C)(C)C (calculated, isolated molecules, the rest relaxed at each angle, atoms numbered as in the SMILES, hydrogens last, ±0.4 kJ/mol)**

C3-N4-Si5-C6 angle (degrees),energy (kJ/mol)
0,0
30,3
60,6
90,3
120,0
150,3
180,6
210,3
240,0
270,3
300,6
330,3